Computed positions (Å) and forces (meV/Å, ±9), distorted molecules. Atoms in the order of the SMILES, hydrogens last

# CP(C)C[SiH2]c1ccccc1

Energy above the relaxed shape: 488 meV

Positions:
C1 -0.668 1.371 -1.127
P2 0.206 0.306 -2.251
C3 -1.004 0.323 -3.670
C4 -0.260 -1.337 -1.561
Si5 0.764 -1.959 -0.152
C6 0.689 -0.765 1.279
C7 -0.435 -0.695 2.033
C8 -0.568 0.274 3.063
C9 0.486 1.223 3.263
C10 1.652 1.133 2.528
C11 1.722 0.145 1.504
H12 -0.657 2.356 -1.539
H13 -1.725 1.053 -0.938
H14 -0.124 1.471 -0.150
H15 -0.767 -0.398 -4.403
H16 -2.023 0.127 -3.252
H17 -1.047 1.322 -4.082
H18 -0.144 -2.109 -2.355
H19 -1.316 -1.418 -1.253
H20 2.207 -2.080 -0.542
H21 0.364 -3.304 0.319
H22 -1.212 -1.350 1.911
H23 -1.482 0.351 3.635
H24 0.378 1.931 4.026
H25 2.436 1.804 2.698
H26 2.616 0.115 0.955

Forces:
C1 -641 141 1887
P2 178 -1013 -965
C3 -1005 723 1904
C4 -266 -972 -393
Si5 1106 4 347
C6 1478 -116 -1274
C7 -25 2492 2702
C8 1253 530 -985
C9 -1254 -2045 -528
C10 -1368 -1733 -1316
C11 -377 1035 1688
H12 -201 793 -388
H13 800 259 -113
H14 -536 -323 -793
H15 321 -686 -816
H16 681 -56 -366
H17 183 184 -334
H18 22 474 212
H19 99 341 -155
H20 -342 80 -35
H21 -262 31 -104
H22 -1816 -1611 -422
H23 59 -74 59
H24 -102 988 918
H25 1072 776 113
H26 943 -223 -845

# COCC/C=C/c1ccc(N)cc1

Energy above the relaxed shape: 2828 meV

Positions:
C1 -1.804 4.396 -0.933
O2 -2.080 3.024 -0.791
C3 -2.211 2.659 0.566
C4 -2.463 1.165 0.643
C5 -1.314 0.367 0.113
C6 -0.630 -0.521 0.843
C7 0.517 -1.323 0.407
C8 1.244 -1.390 -0.631
C9 2.216 -1.947 -1.210
C10 2.722 -2.923 -0.347
N11 3.849 -3.668 -0.702
C12 2.121 -3.085 0.900
C13 1.039 -2.295 1.263
H14 -0.868 4.665 -0.434
H15 -2.610 5.006 -0.513
H16 -1.716 4.603 -1.995
H17 -1.295 2.918 1.112
H18 -3.043 3.212 1.021
H19 -2.655 0.896 1.683
H20 -3.369 0.950 0.072
H21 -1.041 0.559 -0.918
H22 -0.944 -0.690 1.870
H23 0.773 -0.417 -1.529
H24 2.679 -1.800 -2.177
H25 3.981 -3.770 -1.695
H26 3.922 -4.557 -0.233
H27 2.505 -3.827 1.588
H28 0.585 -2.438 2.235

Forces:
C1 1 18 25
O2 4 -27 20
C3 -15 39 -12
C4 -11 -23 28
C5 45 -20 -58
C6 12 258 -475
C7 -2034 -1820 6351
C8 -5355 10378 -9241
C9 5461 -4662 -682
C10 1352 -1051 -265
N11 -69 -137 165
C12 -54 -81 207
C13 -305 -618 1563
H14 -3 -11 -6
H15 -3 1 0
H16 2 2 -18
H17 10 3 0
H18 14 -19 -4
H19 -14 2 12
H20 17 -8 -3
H21 66 -34 -4
H22 108 -69 -47
H23 1113 -2363 2196
H24 -447 357 107
H25 -2 4 12
H26 56 9 -10
H27 -11 20 -17
H28 62 -145 155

# O=C(O)C[C@@H]1CC[C@@H](c2ccc(F)cc2)C1=O

Energy above the relaxed shape: 7984 meV

Positions:
O1 -2.239 2.197 -1.123
C2 -2.987 2.178 0.034
O3 -3.849 2.842 0.017
C4 -2.390 1.873 1.340
C5 -0.864 1.302 1.483
C6 0.167 2.352 0.895
C7 1.353 1.123 0.396
C8 0.411 0.119 -0.315
C9 1.092 -1.215 -0.613
C10 0.290 -2.193 -1.226
C11 0.910 -3.487 -1.596
C12 2.106 -3.740 -1.096
F13 2.924 -4.880 -1.380
C14 2.993 -2.640 -0.485
C15 2.358 -1.454 -0.202
C16 -0.746 -0.003 0.484
O17 -1.624 -0.830 0.527
H18 -4.253 3.112 -0.852
H19 -3.037 1.053 1.733
H20 -2.430 2.748 2.060
H21 -0.670 0.963 2.312
H22 0.520 2.817 1.578
H23 -0.265 2.769 0.079
H24 1.982 1.725 -0.232
H25 1.739 0.809 1.265
H26 0.087 0.606 -1.275
H27 -0.754 -2.125 -1.516
H28 0.319 -4.212 -2.099
H29 4.080 -2.878 -0.188
H30 2.932 -0.635 0.382

Forces:
O1 -2150 -1992 4056
C2 21850 -8551 -6314
O3 -20251 12453 561
C4 1510 -2386 3249
C5 -3421 3903 -12196
C6 -2421 -11642 -5148
C7 -4766 4109 -2623
C8 3820 343 -2113
C9 -4204 282 -884
C10 2059 -1987 -802
C11 -2599 1986 913
C12 7043 1308 957
F13 -2126 1434 323
C14 -933 -3008 -231
C15 3577 740 1339
C16 -3552 2137 3435
O17 458 -393 -408
H18 1249 -474 810
H19 312 625 247
H20 -482 -828 -1116
H21 1746 -2948 8976
H22 4486 6497 7936
H23 -809 1629 -2255
H24 759 -535 -308
H25 1683 -1254 2893
H26 129 -412 744
H27 316 675 202
H28 -244 -494 -358
H29 -2093 323 -579
H30 -947 -1536 -1305

# NC(=O)[C@@H]1C(=O)N[C@@H]1C=O

Energy above the relaxed shape: 439 meV

Positions:
N1 -2.218 -0.450 -0.716
C2 -1.419 0.377 -0.011
O3 -1.751 0.966 1.001
C4 -0.047 0.564 -0.621
C5 0.627 -0.700 -1.182
O6 0.289 -1.555 -1.959
N7 1.734 -0.506 -0.406
C8 1.172 0.614 0.346
C9 0.888 0.305 1.798
O10 1.131 -0.775 2.278
H11 -3.020 -0.628 -0.390
H12 -1.823 -1.040 -1.432
H13 -0.079 1.385 -1.335
H14 2.397 -1.196 -0.087
H15 1.756 1.533 0.279
H16 0.474 1.129 2.393

Forces:
N1 7385 1585 -2961
C2 164 39 -86
O3 -34 -29 -12
C4 20 0 36
C5 -24 7 -6
O6 5 5 7
N7 14 -8 8
C8 -15 -8 -21
C9 -4 -2 16
O10 1 5 -4
H11 -7567 -1679 3010
H12 48 72 21
H13 -2 -3 0
H14 -9 7 -4
H15 14 12 0
H16 4 0 -4

# C=C[C@@H]1C(=O)N[C@H]1Br

Energy above the relaxed shape: 2078 meV

Positions:
C1 0.494 -0.752 2.398
C2 0.004 -0.788 1.077
C3 -0.016 0.307 0.054
C4 -1.447 0.530 -0.667
O5 -2.498 0.803 -0.469
N6 -0.636 0.368 -1.904
C7 0.758 0.167 -1.270
Br8 1.967 1.436 -1.868
H9 0.276 -1.502 3.056
H10 0.720 0.184 2.657
H11 -0.399 -1.763 0.629
H12 0.359 1.187 0.636
H13 -0.868 0.169 -2.777
H14 1.205 -0.830 -1.390

Forces:
C1 -2608 -609 -6310
C2 458 -2632 1007
C3 557 1773 3527
C4 12980 -2285 -3683
O5 -8772 1845 1863
N6 1401 506 5290
C7 -4623 -1551 -199
Br8 929 974 -51
H9 -48 -1825 1497
H10 1354 3256 1688
H11 561 1133 1018
H12 -559 -118 -691
H13 -1328 -880 -4754
H14 -304 412 -202

# COC(=O)/C=C\[C@@H](O)SC

Energy above the relaxed shape: 2305 meV

Positions:
C1 -2.852 0.754 1.542
O2 -2.373 -0.021 0.640
C3 -1.085 0.228 0.134
O4 -0.468 1.094 0.580
C5 -0.766 -0.692 -0.970
C6 0.408 -0.625 -1.740
C7 1.575 0.231 -1.641
O8 1.414 1.454 -1.314
S9 2.931 -0.746 -0.777
C10 2.197 -0.715 0.877
H11 -2.908 1.815 1.319
H12 -2.202 0.658 2.501
H13 -3.811 0.420 1.854
H14 -1.465 -1.409 -1.199
H15 0.482 -1.519 -2.464
H16 2.066 0.189 -2.677
H17 0.789 1.542 -0.525
H18 1.287 -1.342 0.890
H19 2.971 -1.356 1.531
H20 1.960 0.090 1.260

Forces:
C1 155 3103 6324
O2 2922 -3918 -5742
C3 -4466 -3528 -1340
O4 3209 3925 1857
C5 3532 1944 -638
C6 -3151 -3170 767
C7 2533 -3708 -3561
O8 -1481 4628 2795
S9 -808 661 627
C10 3257 -10734 -2226
H11 109 202 -360
H12 -938 530 -1120
H13 -935 -328 -50
H14 -1449 -1481 -395
H15 50 1701 1023
H16 -674 204 1083
H17 1027 -191 -1148
H18 322 99 -190
H19 -1671 1748 -1188
H20 -1543 8314 3483

# CP(C)C[C@@](N)(C#N)CN

Energy above the relaxed shape: 504 meV

Positions:
C1 0.815 1.368 -2.506
P2 -0.361 0.374 -1.468
C3 -1.641 1.617 -1.177
C4 0.616 0.446 0.111
C5 0.101 -0.343 1.328
N6 1.141 -0.359 2.370
C7 -1.119 0.255 1.849
N8 -2.081 0.794 2.304
C9 -0.336 -1.802 0.913
N10 0.799 -2.498 0.264
H11 1.713 0.740 -2.660
H12 1.055 2.337 -1.950
H13 0.355 1.542 -3.433
H14 -2.377 1.202 -0.463
H15 -1.237 2.545 -0.723
H16 -2.134 1.777 -2.096
H17 0.790 1.421 0.411
H18 1.621 0.013 -0.124
H19 1.796 -0.982 2.047
H20 0.771 -0.717 3.217
H21 -1.187 -1.727 0.272
H22 -0.620 -2.323 1.834
H23 0.721 -3.488 0.407
H24 0.808 -2.308 -0.685

Forces:
C1 827 58 2328
P2 639 -313 -74
C3 80 12 1894
C4 536 -2218 -532
C5 -54 -1257 -411
N6 -1798 2184 -417
C7 -3067 2388 1871
N8 2864 -1802 -1464
C9 1378 183 270
N10 -494 241 2734
H11 -314 579 76
H12 -111 -1193 -965
H13 -516 449 -1252
H14 277 231 -358
H15 -247 -363 -471
H16 -566 491 -978
H17 281 2104 557
H18 -725 206 98
H19 2064 -1768 -806
H20 -398 -311 822
H21 -710 -23 -443
H22 85 17 -245
H23 3 -223 -80
H24 -33 331 -2154

# Cc1ccc(COC(=O)/C=C/Br)cc1

Energy above the relaxed shape: 3784 meV

Positions:
C1 -0.076 1.701 -3.856
C2 -0.267 0.790 -2.513
C3 -0.951 1.225 -1.564
C4 -1.292 0.287 -0.457
C5 -0.646 -0.869 -0.243
C6 -0.868 -1.625 0.960
O7 0.261 -1.592 1.810
C8 0.177 -0.536 2.655
O9 -0.747 0.290 2.716
C10 1.411 -0.570 3.447
C11 1.540 0.481 4.348
Br12 2.874 0.588 5.616
C13 0.140 -1.275 -1.378
C14 0.409 -0.515 -2.540
H15 0.086 2.723 -3.688
H16 1.089 1.384 -4.311
H17 -0.770 1.497 -4.635
H18 -1.306 2.182 -1.721
H19 -1.791 1.059 0.380
H20 -1.939 -1.390 1.452
H21 -0.960 -2.765 0.584
H22 2.223 -1.177 3.244
H23 0.711 1.268 4.539
H24 0.528 -2.241 -1.334
H25 0.897 -0.832 -3.483

Forces:
C1 4541 -3464 824
C2 5855 -2096 -9126
C3 -3755 -1660 5895
C4 -857 7457 1643
C5 92 1353 -2893
C6 -2994 -4533 -365
O7 -1301 786 500
C8 -566 1000 -8
O9 2044 -2054 -117
C10 -1043 4597 2444
C11 -2202 -639 -729
Br12 630 57 138
C13 537 510 -1040
C14 -2379 938 1771
H15 -393 1452 548
H16 -3329 688 1050
H17 -665 -164 -387
H18 -1307 1730 751
H19 793 -3171 -1602
H20 2870 -224 -758
H21 287 2221 1216
H22 1052 -1479 -337
H23 1468 -1649 -683
H24 794 -1580 93
H25 -173 -77 1175